Computed dissociation curves (gas phase, molecules kept rigid in the shapes that they have in contact, zero with the same shapes far apart, ±0.1 kcal/mol)

**COC(C)OC and CC#N (acetonitrile), O···C**

{"distance_angstrom": 2.58, "energy_kcal_per_mol": -3.2}
{"distance_angstrom": 2.78, "energy_kcal_per_mol": -5.2}
{"distance_angstrom": 2.98, "energy_kcal_per_mol": -5.6}
{"distance_angstrom": 3.18, "energy_kcal_per_mol": -5.4}
{"distance_angstrom": 3.38, "energy_kcal_per_mol": -4.8}
{"distance_angstrom": 3.68, "energy_kcal_per_mol": -3.9}
{"distance_angstrom": 3.98, "energy_kcal_per_mol": -3.0}
{"distance_angstrom": 4.48, "energy_kcal_per_mol": -2.0}
{"distance_angstrom": 4.98, "energy_kcal_per_mol": -1.4}
{"distance_angstrom": 5.98, "energy_kcal_per_mol": -0.7}
{"distance_angstrom": 6.98, "energy_kcal_per_mol": -0.4}
{"distance_angstrom": 8.98, "energy_kcal_per_mol": -0.2}

**[C-]#[N+]CN and Cc1ccccc1 (toluene), N···C**

{"distance_angstrom": 3.03, "energy_kcal_per_mol": -2.8}
{"distance_angstrom": 3.23, "energy_kcal_per_mol": -5.0}
{"distance_angstrom": 3.43, "energy_kcal_per_mol": -5.5}
{"distance_angstrom": 3.63, "energy_kcal_per_mol": -5.2}
{"distance_angstrom": 3.83, "energy_kcal_per_mol": -4.6}
{"distance_angstrom": 4.13, "energy_kcal_per_mol": -3.6}
{"distance_angstrom": 4.43, "energy_kcal_per_mol": -2.7}
{"distance_angstrom": 4.93, "energy_kcal_per_mol": -1.7}
{"distance_angstrom": 5.43, "energy_kcal_per_mol": -1.1}
{"distance_angstrom": 6.43, "energy_kcal_per_mol": -0.5}
{"distance_angstrom": 7.43, "energy_kcal_per_mol": -0.2}
{"distance_angstrom": 9.43, "energy_kcal_per_mol": -0.1}

**NC=O (formamide) and C1CCCC1 (cyclopentane), O···C**

{"distance_angstrom": 3.11, "energy_kcal_per_mol": -1.2}
{"distance_angstrom": 3.31, "energy_kcal_per_mol": -2.6}
{"distance_angstrom": 3.51, "energy_kcal_per_mol": -2.9}
{"distance_angstrom": 3.71, "energy_kcal_per_mol": -2.8}
{"distance_angstrom": 3.91, "energy_kcal_per_mol": -2.4}
{"distance_angstrom": 4.21, "energy_kcal_per_mol": -1.8}
{"distance_angstrom": 4.51, "energy_kcal_per_mol": -1.3}
{"distance_angstrom": 5.01, "energy_kcal_per_mol": -0.8}
{"distance_angstrom": 5.51, "energy_kcal_per_mol": -0.5}
{"distance_angstrom": 6.51, "energy_kcal_per_mol": -0.2}
{"distance_angstrom": 7.51, "energy_kcal_per_mol": -0.1}
{"distance_angstrom": 9.51, "energy_kcal_per_mol": 0.0}

**N=CC1CC1 and CC=O (acetaldehyde), N···C**

{"distance_angstrom": 2.74, "energy_kcal_per_mol": -2.9}
{"distance_angstrom": 2.94, "energy_kcal_per_mol": -4.3}
{"distance_angstrom": 3.14, "energy_kcal_per_mol": -4.7}
{"distance_angstrom": 3.34, "energy_kcal_per_mol": -4.5}
{"distance_angstrom": 3.54, "energy_kcal_per_mol": -4.0}
{"distance_angstrom": 3.84, "energy_kcal_per_mol": -3.3}
{"distance_angstrom": 4.14, "energy_kcal_per_mol": -2.6}
{"distance_angstrom": 4.64, "energy_kcal_per_mol": -1.7}
{"distance_angstrom": 5.14, "energy_kcal_per_mol": -1.2}
{"distance_angstrom": 6.14, "energy_kcal_per_mol": -0.6}
{"distance_angstrom": 7.14, "energy_kcal_per_mol": -0.4}
{"distance_angstrom": 9.14, "energy_kcal_per_mol": -0.2}

**CO[C@@H](Br)CO and CC=O (acetaldehyde), H···O**

{"distance_angstrom": 1.56, "energy_kcal_per_mol": -4.6}
{"distance_angstrom": 1.76, "energy_kcal_per_mol": -8.2}
{"distance_angstrom": 1.96, "energy_kcal_per_mol": -9.0}
{"distance_angstrom": 2.16, "energy_kcal_per_mol": -8.6}
{"distance_angstrom": 2.36, "energy_kcal_per_mol": -7.7}
{"distance_angstrom": 2.66, "energy_kcal_per_mol": -6.2}
{"distance_angstrom": 2.96, "energy_kcal_per_mol": -4.9}
{"distance_angstrom": 3.46, "energy_kcal_per_mol": -3.3}
{"distance_angstrom": 3.96, "energy_kcal_per_mol": -2.3}
{"distance_angstrom": 4.96, "energy_kcal_per_mol": -1.1}
{"distance_angstrom": 5.96, "energy_kcal_per_mol": -0.6}
{"distance_angstrom": 7.96, "energy_kcal_per_mol": -0.2}

**CC(=O)[O-] (acetate) and CC(C)=O (acetone), O···C**

{"distance_angstrom": 2.83, "energy_kcal_per_mol": -13.9}
{"distance_angstrom": 3.03, "energy_kcal_per_mol": -16.4}
{"distance_angstrom": 3.23, "energy_kcal_per_mol": -17.0}
{"distance_angstrom": 3.43, "energy_kcal_per_mol": -16.6}
{"distance_angstrom": 3.63, "energy_kcal_per_mol": -15.7}
{"distance_angstrom": 3.93, "energy_kcal_per_mol": -14.0}
{"distance_angstrom": 4.23, "energy_kcal_per_mol": -12.3}
{"distance_angstrom": 4.73, "energy_kcal_per_mol": -9.8}
{"distance_angstrom": 5.23, "energy_kcal_per_mol": -7.8}
{"distance_angstrom": 6.23, "energy_kcal_per_mol": -5.3}
{"distance_angstrom": 7.23, "energy_kcal_per_mol": -3.8}
{"distance_angstrom": 9.23, "energy_kcal_per_mol": -2.2}